Computed deprotonation enthalpies (gas phase, 298.15 K, machine-learned potential, ±0.4 kcal/mol)

O=Cc1cn[nH]c1:

ion formed,atom,deprotonation enthalpy (kcal/mol)
O=Cc1cn[n-]c1,N,338.0

O=Cc1cn[nH]n1:

ion formed,atom,deprotonation enthalpy (kcal/mol)
O=Cc1cn[n-]n1,N,330.5